Computed positions (Å), relaxed positions (Å), forces (meV/Å, ±9) and work on the way back, half of force times distance (meV), a distorted molecule. Atoms in the order of the SMILES, hydrogens last

C=C[C@H](CN)N=O

15
positions, relaxed positions, forces, work
C 1.609 1.013 1.677 1.577 1.063 1.621 2979 3770 -236 53
C 0.704 0.134 1.308 0.695 0.115 1.310 -1648 -2335 2593 32
C 0.238 -0.143 -0.080 0.285 -0.195 -0.091 542 -1445 132 50
C -1.302 0.007 -0.301 -1.224 0.061 -0.308 3274 4438 -2916 258
N -1.684 -0.128 -1.656 -1.715 -0.145 -1.653 -7351 -13429 8008 240
N 0.492 -1.531 -0.313 0.478 -1.646 -0.327 1423 -5197 -2904 309
O 1.001 -2.045 -1.458 0.934 -1.897 -1.419 -2261 3815 4651 449
H 1.913 1.422 2.720 1.831 1.277 2.649 -904 -1608 -1635 212
H 2.228 1.658 0.892 2.065 1.650 0.854 -1664 -1494 1325 116
H 0.253 -0.568 2.150 0.222 -0.471 2.089 634 1635 -1834 125
H 0.883 0.295 -0.751 0.869 0.365 -0.825 800 2284 -1885 144
H -1.746 -0.554 0.387 -1.786 -0.577 0.374 -2308 -2364 2440 57
H -1.452 1.087 -0.140 -1.414 1.092 -0.013 -183 -401 804 47
H -1.615 -1.164 -2.012 -1.614 -1.109 -1.942 -88 2920 791 108
H -1.314 0.397 -2.177 -1.202 0.419 -2.318 6754 9412 -9333 1140

Sum of the work: 3340 meV. Energy above the relaxed shape: 3204 meV